# Computed reaction enthalpies from bond strengths (gas phase, 298.15 K, bond dissociation enthalpies in kcal/mol, from a machine-learned potential, ±0.6 kcal/mol)

O=Cc1ccnc(-c2ccccc2)c1 + chlorine (ClCl) → hydrogen chloride (Cl) + O=Cc1ccnc(-c2cccc(Cl)c2)c1; broken H-C in O=Cc1ccnc(-c2ccccc2)c1 112.6, Cl-Cl in chlorine (ClCl) 57.8; formed H-Cl in hydrogen chloride (Cl) 103.0, C-Cl in O=Cc1ccnc(-c2cccc(Cl)c2)c1 96.8; ΔH 170.4 - 199.8 = -29.4 kcal/mol